Enthalpies of isomers (calculated, isolated molecules, 298.15 K, from a machine-learned potential, ±0.9 kJ/mol)

C11H16S

isomer: relative enthalpy (kJ/mol)
C#CC[C@@H](C=C)C[C@@H](C=C)SC: 11.0
C#CC[C@@H](C=C)C[C@H](C=C)SC: 0.0

C7H11NO2

CCCC(=O)/N=C\C(C)=O: 10.2
CCCC(=O)/N=C/C(C)=O: 0.0